Calculated enthalpies of isomers of C9H13N (isolated molecules, 298.15 K, ±0.2 kcal/mol):

isomer: enthalpy above the lowest of these (kcal/mol)
CC#C/N=C/C=C/C(C)C: 0.0
CC#C/N=C\C=C\C(C)C: 0.7
CC#C/N=C/C=C\C(C)C: 1.8
CC#C/N=C\C=C/C(C)C: 2.6